Calculated electron affinities of radicals (gas phase, 298.15 K, ±0.02 eV)

radical,anion,electron affinity (eV)
[CH2]C(=O)NN1CCN(C#N)CC1,[CH2-]C(=O)NN1CCN(C#N)CC1,2.096
CC(=O)[N]N1CCN(C#N)CC1,CC(=O)[N-]N1CCN(C#N)CC1,2.346
O=C([N]CC1CC1)OC[N+](=O)[O-],O=C([N-]CC1CC1)OC[N+](=O)[O-],3.291
CCN([O])c1nnsn1,CCN([O-])c1nnsn1,1.704